Bond dissociation enthalpies of COc1ccc(-c2cccc(OC)c2)cc1 (computed, isolated molecules, 298.15 K, from a machine-learned potential, ±0.6 kcal/mol)

| bond | radicals formed | bond dissociation enthalpy (kcal/mol) |
| --- | --- | --- |
| C-O | methyl radical, [CH3] + COc1cccc(-c2ccc([O])cc2)c1 | 62.9 |
| C-O | COc1ccc(-c2cccc([O])c2)cc1 + methyl radical, [CH3] | 65.0 |
| C-H | [CH2]Oc1ccc(-c2cccc(OC)c2)cc1 + hydrogen atom, [H] | 97.5 |
| C-H | [CH2]Oc1cccc(-c2ccc(OC)cc2)c1 + hydrogen atom, [H] | 97.5 |
| C-O | COc1ccc(-c2c[c]ccc2)cc1 + methoxy radical, C[O] | 101.7 |
| C-O | methoxy radical, C[O] + COc1cccc(-c2cc[c]cc2)c1 | 102.0 |
| C-H | COc1c[c]c(-c2cccc(OC)c2)cc1 + hydrogen atom, [H] | 112.2 |
| C-H | COc1[c]c(-c2ccc(OC)cc2)ccc1 + hydrogen atom, [H] | 112.4 |
| C-H | COc1[c]cc(-c2cccc(OC)c2)cc1 + hydrogen atom, [H] | 112.4 |
| C-H | COc1ccc(-c2c[c]cc(OC)c2)cc1 + hydrogen atom, [H] | 112.5 |
| C-H | COc1[c]ccc(-c2ccc(OC)cc2)c1 + hydrogen atom, [H] | 112.9 |
| C-H | COc1ccc(-c2[c]ccc(OC)c2)cc1 + hydrogen atom, [H] | 113.5 |
| C-C | COc1cc[c]cc1 + COc1c[c]ccc1 | 118.8 |